Computed reaction enthalpies from bond strengths (gas phase, 298.15 K, bond dissociation enthalpies in kcal/mol, machine-learned potential, ±0.5 kcal/mol)

NNC1COC(CO)C1 + hydrogen chloride (Cl) -> NNC1(Cl)COC(CO)C1 + hydrogen ([H][H]): ΔH 8.6 kcal/mol
  broken: C-H in NNC1COC(CO)C1 94.0, Cl-H in hydrogen chloride (Cl) 103.0
  formed: C-Cl in NNC1(Cl)COC(CO)C1 84.3, H-H in hydrogen ([H][H]) 104.1